**Conformers (calculated, isolated molecules, atoms numbered as in the SMILES, hydrogens last, machine-learned potential, ±0.4 kJ/mol)**

CNc1ccc(N[C@H](Nc2ncon2)C(=O)c2cnsc2)cc1:

| conformer | shape | energy above the lowest (kJ/mol) |
| --- | --- | --- |
| 1 | C1-N2-C3-C4 20°; C5-C6-N7-C8 -155°; C6-N7-C8-N9 53°; N7-C8-N9-C10 72°; C8-N9-C10-N11 -17° | 0.00 |
| 2 | C1-N2-C3-C4 -17°; C5-C6-N7-C8 149°; C6-N7-C8-N9 -54°; N7-C8-N9-C10 107°; C8-N9-C10-N11 29° | 0.08 |
| 3 | C1-N2-C3-C4 165°; C5-C6-N7-C8 169°; C6-N7-C8-N9 -67°; N7-C8-N9-C10 -60°; C8-N9-C10-N11 -161°; hydrogen bond N7-H···N14 2.21 Å | 7.05 |
| 4 | C1-N2-C3-C4 164°; C5-C6-N7-C8 -59°; C6-N7-C8-N9 -66°; N7-C8-N9-C10 -67°; C8-N9-C10-N11 26°; hydrogen bond N7-H···N11 2.23 Å | 10.93 |
| 5 | C1-N2-C3-C4 164°; C5-C6-N7-C8 -159°; C6-N7-C8-N9 58°; N7-C8-N9-C10 164°; C8-N9-C10-N11 -27° | 11.29 |

NC/C(=C/c1cnccn1)c1ccccc1:

| conformer | shape | energy above the lowest (kJ/mol) |
| --- | --- | --- |
| 1 | H17-N1-C2-C3 -57°; N1-C2-C3-C4 117°; C3-C4-C5-C6 -35°; C2-C3-C11-C12 120° | 0.00 |
| 2 | H17-N1-C2-C3 62°; N1-C2-C3-C4 -3°; C3-C4-C5-C6 -36°; C2-C3-C11-C12 -60° | 1.57 |
| 3 | H17-N1-C2-C3 -177°; N1-C2-C3-C4 -100°; C3-C4-C5-C6 -35°; C2-C3-C11-C12 -51° | 3.92 |
| 4 | H17-N1-C2-C3 71°; N1-C2-C3-C4 3°; C3-C4-C5-C6 -38°; C2-C3-C11-C12 120° | 3.93 |
| 5 | H17-N1-C2-C3 61°; N1-C2-C3-C4 118°; C3-C4-C5-C6 159°; C2-C3-C11-C12 -61° | 6.51 |

Cc1cccc(C#C[C@]23CC[C@H](C(=O)[Si](C)(C)C)[C@H]2CCN3)c1:

| conformer | shape | energy above the lowest (kJ/mol) |
| --- | --- | --- |
| 1 | C11-C12-C13-O14 7°; C12-C13-Si15-C16 -141° | 0.00 |
| 2 | C11-C12-C13-O14 -108°; C12-C13-Si15-C16 16° | 2.39 |
| 3 | C11-C12-C13-O14 -107°; C12-C13-Si15-C16 134° | 2.79 |
| 4 | C11-C12-C13-O14 -108°; C12-C13-Si15-C16 -108° | 3.24 |
| 5 | C11-C12-C13-O14 -111°; C12-C13-Si15-C16 148° | 10.69 |

Cc1cccc(C#C[C@]23CC[C@H](C(=O)[Si](C)(C)C)[C@@H]2CCN3)c1:

| conformer | shape | energy above the lowest (kJ/mol) |
| --- | --- | --- |
| 1 | C11-C12-C13-O14 3°; C12-C13-Si15-C16 -10° | 0.00 |
| 2 | C11-C12-C13-O14 -156°; C12-C13-Si15-C16 -81° | 1.17 |
| 3 | C11-C12-C13-O14 -153°; C12-C13-Si15-C16 -86° | 2.92 |
| 4 | C11-C12-C13-O14 -147°; C12-C13-Si15-C16 -94° | 3.27 |

Cc1cccc(C#C[C@]23CC[C@@H](C(=O)[Si](C)(C)C)[C@H]2CCN3)c1:

| conformer | shape | energy above the lowest (kJ/mol) |
| --- | --- | --- |
| 1 | C11-C12-C13-O14 2°; C12-C13-Si15-C16 -9° | 0.00 |
| 2 | C11-C12-C13-O14 5°; C12-C13-Si15-C16 -131° | 0.16 |
| 3 | C11-C12-C13-O14 8°; C12-C13-Si15-C16 -22° | 0.22 |
| 4 | C11-C12-C13-O14 16°; C12-C13-Si15-C16 158° | 1.12 |
| 5 | C11-C12-C13-O14 16°; C12-C13-Si15-C16 159° | 1.29 |